Computed electron affinities of radicals (isolated molecules, 298.15 K, ±1.9 kJ/mol):

| radical | anion | electron affinity (kJ/mol) |
| --- | --- | --- |
| COC(=O)[CH]C=S | COC(=O)[CH-]C=S | 277 |
| COC(=O)CC([S])=S | COC(=O)CC(=S)[S-] | 289 |
| COC(=O)[CH]C(=S)S | COC(=O)[CH-]C(=S)S | 298 |